Conformers of C=CCC(=O)CCC#N, calculated (isolated molecules, atoms numbered as in the SMILES, hydrogens last, ±0.004 eV)

conformer  shape                                                                    energy above the lowest (eV)
1          C1-C2-C3-C4 114°; C2-C3-C4-O5 91°; C3-C4-C6-C7 172°; C4-C6-C7-C8 179°    0.000
2          C1-C2-C3-C4 -131°; C2-C3-C4-O5 -16°; C3-C4-C6-C7 173°; C4-C6-C7-C8 179°  0.012
3          C1-C2-C3-C4 113°; C2-C3-C4-O5 97°; C3-C4-C6-C7 159°; C4-C6-C7-C8 -70°    0.028